## Electron affinities of radicals, calculated (gas phase, 298.15 K, from a machine-learned potential, ±0.02 eV)

| radical | anion | electron affinity (eV) |
| --- | --- | --- |
| [CH2]C(=O)c1ncccc1CC | [CH2-]C(=O)c1ncccc1CC | 2.031 |
| [NH]c1nc2ccc(Cl)cc2[nH]1 | [NH-]c1nc2ccc(Cl)cc2[nH]1 | 2.429 |
| NC1=Nc2ccc(Cl)cc2[N]1 | Nc1nc2ccc(Cl)cc2[n-]1 | 2.864 |
| [CH2]C(=O)C1CCCC(O)C1 | [CH2-]C(=O)C1CCCC(O)C1 | 2.418 |
| CC(=O)[C]1CCCC(O)C1 | CC(=O)[C-]1CCCC(O)C1 | 1.683 |
| CC(=O)C1CCCC([O])C1 | CC(=O)C1CCCC([O-])C1 | 2.303 |
| C=CC(OC=C[NH])N(C)C | C=CC(OC=C[NH-])N(C)C | 1.101 |
| [C]#CCC(O)=CC(=C)C | [C-]#CCC(O)=CC(=C)C | 3.600 |
| C#CCC([O])=CC(=C)C | C#CCC([O-])=CC(=C)C | 2.018 |
| [NH]Cc1cc(-c2ccccc2)ccn1 | [NH-]Cc1cc(-c2ccccc2)ccn1 | 1.104 |
| [NH]NC1CC1S(=O)(=O)NC1CCSCS1 | [NH-]NC1CC1S(=O)(=O)NC1CCSCS1 | 0.981 |
| NNC1C[C]1S(=O)(=O)NC1CCSCS1 | NNC1C[C-]1S(=O)(=O)NC1CCSCS1 | 2.536 |
| NNC1CC1S(=O)(=O)[N]C1CCSCS1 | NNC1CC1S(=O)(=O)[N-]C1CCSCS1 | 3.638 |